Bond dissociation enthalpies of O=[N+]([O-])C1CCCC(C2CC2)O1, calculated (isolated molecules, 298.15 K, some bonds left out, ±2 kJ/mol)

| bond | radicals formed | bond dissociation enthalpy (kJ/mol) |
| --- | --- | --- |
| C-C | O=[N+]([O-])C1CCC[CH]O1 + [CH]1CC1 | 415.6 |
| C-H | O=[N+]([O-])C1C[CH]CC(C2CC2)O1 + hydrogen atom ([H]) | 416.9 |
| C-H | O=[N+]([O-])C1CC[CH]C(C2CC2)O1 + hydrogen atom ([H]) | 421.6 |
| C-H | O=[N+]([O-])C1CCC[C](C2CC2)O1 + hydrogen atom ([H]) | 402.0 |
| C-H | O=[N+]([O-])C1CCCC([C]2CC2)O1 + hydrogen atom ([H]) | 452.1 |
| C-H | O=[N+]([O-])C1CCCC(C2[CH]C2)O1 + hydrogen atom ([H]) | 456.3 |
| C-N | O=[N+][O-] + [CH]1CCCC(C2CC2)O1 | 254.1 |